Calculated vibrations (isolated molecules, harmonic)

Cc1ccc(/C=N/C[SiH3])cc1, C9H13NSi:

Harmonic vibrations (cm^-1): 27, 37, 54, 88, 117, 162, 192, 262, 324, 332, 372, 416, 435, 513, 526, 556, 632, 650, 719, 752, 787, 831, 857, 858, 904, 938, 960, 962, 966, 987, 998, 1008, 1038, 1050, 1064, 1128, 1193, 1208, 1240, 1245, 1253, 1325, 1337, 1399, 1417, 1441, 1466, 1497, 1501, 1553, 1618, 1662, 1692, 2245, 2255, 2270, 2972, 2999, 3039, 3071, 3106, 3129, 3167, 3174, 3184, 3206
Zero-point energy: 120.6 kcal/mol
Entropy at 298.15 K (vibrations below 60 cm^-1 counted as 60): 458.6 J/(mol K)
Rotational constants (GHz): 3.251, 0.345, 0.330

Cc1ccc(/C=N\C[SiH3])cc1, C9H13NSi:

Harmonic vibrations (cm^-1): 19, 37, 72, 95, 131, 144, 206, 262, 319, 357, 408, 425, 463, 534, 548, 593, 630, 653, 717, 752, 790, 824, 857, 861, 899, 934, 942, 961, 968, 978, 991, 998, 1010, 1040, 1065, 1133, 1202, 1210, 1231, 1246, 1250, 1316, 1341, 1406, 1418, 1441, 1478, 1496, 1501, 1551, 1616, 1662, 1682, 2244, 2247, 2272, 3010, 3040, 3069, 3094, 3107, 3129, 3169, 3175, 3185, 3205
Zero-point energy: 121.0 kcal/mol
Entropy at 298.15 K (vibrations below 60 cm^-1 counted as 60): 453.6 J/(mol K)
Rotational constants (GHz): 2.142, 0.469, 0.400